**Calculated enthalpies of homolysis (isolated molecules, 298.15 K, from a machine-learned potential, ±3 kJ/mol)**

NC1=CCCC1c1ccc(C(F)(F)F)cc1:

bond: radicals formed | enthalpy of homolysis (kJ/mol)
- C-H: NC1=CCC[C]1c1ccc(C(F)(F)F)cc1 + [H] | 329.7
- C-H: NC1=C[CH]CC1c1ccc(C(F)(F)F)cc1 + [H] | 353.3
- N-H: [NH]C1=CCCC1c1ccc(C(F)(F)F)cc1 + [H] | 365.8
- C-C: NC1=CCC[CH]1 + FC(F)(F)c1cc[c]cc1 | 379.1
- C-H: NC1=CC[CH]C1c1ccc(C(F)(F)F)cc1 + [H] | 408.1
- C-N: [NH2] + FC(F)(F)c1ccc(C2[C]=CCC2)cc1 | 451.7
- C-C: NC1=CCCC1c1cc[c]cc1 + F[C](F)F | 464.2
- C-H: NC1=CCCC1c1[c]cc(C(F)(F)F)cc1 + [H] | 474.4
- C-H: NC1=CCCC1c1c[c]c(C(F)(F)F)cc1 + [H] | 476.9
- C-H: NC1=[C]CCC1c1ccc(C(F)(F)F)cc1 + [H] | 480.6
- C-F: NC1=CCCC1c1ccc([C](F)F)cc1 + [F] | 499.7

CS(=O)(=O)CCC(Cl)c1ccc(F)cc1:

- C-S: [CH3] + O=[S](=O)CCC(Cl)c1ccc(F)cc1 | 303.0
- C-S: C[S](=O)=O + [CH2]CC(Cl)c1ccc(F)cc1 | 305.8
- C-Cl: CS(=O)(=O)CC[CH]c1ccc(F)cc1 + [Cl] | 309.2
- C-C: [CH2]CS(C)(=O)=O + Fc1ccc([CH]Cl)cc1 | 323.3
- C-H: CS(=O)(=O)CC[C](Cl)c1ccc(F)cc1 + [H] | 365.8
- C-C: [CH2]S(C)(=O)=O + [CH2]C(Cl)c1ccc(F)cc1 | 392.7
- C-H: CS(=O)(=O)C[CH]C(Cl)c1ccc(F)cc1 + [H] | 413.4
- C-H: CS(=O)(=O)[CH]CC(Cl)c1ccc(F)cc1 + [H] | 421.5
- C-C: CS(=O)(=O)CC[CH]Cl + Fc1cc[c]cc1 | 427.8
- C-H: [CH2]S(=O)(=O)CCC(Cl)c1ccc(F)cc1 + [H] | 438.5
- C-H: CS(=O)(=O)CCC(Cl)c1[c]cc(F)cc1 + [H] | 474.0
- C-H: CS(=O)(=O)CCC(Cl)c1c[c]c(F)cc1 + [H] | 482.1
- C-F: CS(=O)(=O)CCC(Cl)c1cc[c]cc1 + [F] | 529.8

CCc1ccc(Cc2ccccc2)cn1:

- C-C: [CH3] + [CH2]c1ccc(Cc2ccccc2)cn1 | 329.4
- C-H: CCc1ccc([CH]c2ccccc2)cn1 + [H] | 346.9
- C-H: C[CH]c1ccc(Cc2ccccc2)cn1 + [H] | 365.6
- C-C: [CH2]c1ccc(CC)nc1 + [c]1ccccc1 | 379.5
- C-C: CCc1cc[c]cn1 + [CH2]c1ccccc1 | 383.2
- C-C: [CH2]C + [c]1ccc(Cc2ccccc2)cn1 | 414.1
- C-H: [CH2]Cc1ccc(Cc2ccccc2)cn1 + [H] | 426.1
- C-H: CCc1ccc(Cc2ccccc2)[c]n1 + [H] | 446.3
- C-H: CCc1c[c]c(Cc2ccccc2)cn1 + [H] | 469.1
- C-H: CCc1[c]cc(Cc2ccccc2)cn1 + [H] | 470.5
- C-H: CCc1ccc(Cc2c[c]ccc2)cn1 + [H] | 470.9
- C-H: CCc1ccc(Cc2[c]cccc2)cn1 + [H] | 471.1
- C-H: CCc1ccc(Cc2cc[c]cc2)cn1 + [H] | 472.5